# Reaction enthalpies from bond strengths, calculated (isolated molecules, 298.15 K, bond dissociation enthalpies in kJ/mol, ±2 kJ/mol)

SCCc1ccccc1 + N (ammonia) -> NC(S)Cc1ccccc1 + [H][H] (hydrogen): ΔH 62.8 kJ/mol
  broken: C-H in SCCc1ccccc1 393.2, N-H in N (ammonia) 448.6
  formed: C-N in NC(S)Cc1ccccc1 343.6, H-H in [H][H] (hydrogen) 435.4